Reaction enthalpies from bond strengths (calculated, isolated molecules, 298.15 K, bond dissociation enthalpies in kcal/mol, ±0.6 kcal/mol):

CC(=O)OC(=O)Cc1ccco1 + BrBr → O=C(CBr)OC(=O)Cc1ccco1 + Br: ΔH -5.2 kcal/mol
  broken: C-H in CC(=O)OC(=O)Cc1ccco1 100.5, Br-Br in BrBr 46.0
  formed: C-Br in O=C(CBr)OC(=O)Cc1ccco1 64.5, H-Br in Br 87.2

CC(C)CC(=O)OC(=O)CC(C)C + CCl → CC(C)C + CC(C)CC(=O)OC(=O)CCl: ΔH 3.2 kcal/mol
  broken: C-C in CC(C)CC(=O)OC(=O)CC(C)C 84.5, C-Cl in CCl 83.6
  formed: C-C in CC(C)C 88.2, C-Cl in CC(C)CC(=O)OC(=O)CCl 76.7